Heats of reaction, calculated (isolated molecules, 298.15 K, from a machine-learned potential, ±0.6 kcal/mol)

reaction	type	reaction enthalpy (kcal/mol)
NCC=C=CC1CCC1 + C (methane) -> C=C=CC1CCC1 + CCN (ethylamine)	exchange of groups with methane	4.7
C=Cc1coc(Br)n1 + O[N+](=O)[O-] (nitric acid) -> C=Cc1nc(Br)oc1[N+](=O)[O-] + O (water)	nitration of the aromatic ring with nitric acid	-22.5
COC(=O)C(N)Br + O (water) -> CO (methanol) + NC(Br)C(=O)O	hydrolysis of the C(=O)-O bond	5.7
CS(=O)(=O)CC(N)CO -> C=C(N)CS(C)(=O)=O + O (water)	loss of water	2.1